Vibrations (calculated, isolated molecules, harmonic):

**N[C@H](F)C(=O)OCF, C3H5F2NO2**

Frequencies (harmonic, cm-1): 38, 72, 106, 223, 277, 336, 351, 414, 507, 604, 704, 776, 791, 885, 960, 1062, 1104, 1148, 1193, 1226, 1289, 1322, 1372, 1457, 1485, 1524, 1654, 1840, 3108, 3134, 3186, 3543, 3648
Zero-point energy: 2.563 eV
Entropy at 298.15 K (vibrations below 60 cm^-1 counted as 60): 376.7 J/(mol K)
Rotational constants (GHz): 4.326, 1.171, 1.080

**C[C@H](CCC1CC1)C(F)(F)F, C8H13F3**

Frequencies (harmonic, cm-1): 45, 65, 70, 103, 182, 194, 231, 264, 273, 331, 367, 406, 460, 487, 560, 582, 670, 766, 780, 806, 827, 858, 901, 933, 959, 981, 1041, 1050, 1056, 1077, 1080, 1141, 1146, 1167, 1191, 1204, 1214, 1228, 1266, 1280, 1306, 1346, 1362, 1391, 1416, 1427, 1434, 1473, 1491, 1501, 1512, 1516, 1523, 3029, 3042, 3054, 3067, 3073, 3094, 3133, 3140, 3143, 3144, 3148, 3227, 3241
Zero-point energy: 5.485 eV
Entropy at 298.15 K (vibrations below 60 cm^-1 counted as 60): 444.8 J/(mol K)
Rotational constants (GHz): 2.124, 0.542, 0.536

**NCNc1nnns1, C2H5N5S**

Frequencies (harmonic, cm-1): 69, 109, 200, 267, 288, 359, 400, 514, 551, 601, 665, 674, 756, 841, 928, 947, 1007, 1106, 1142, 1198, 1291, 1328, 1398, 1414, 1482, 1493, 1564, 1671, 3090, 3146, 3519, 3611, 3665
Zero-point energy: 2.560 eV
Entropy at 298.15 K (vibrations below 60 cm^-1 counted as 60): 365.1 J/(mol K)
Rotational constants (GHz): 4.109, 1.202, 0.993